Calculated geometry and vibrations (gas phase, Å, at the energy minimum):

CC(=O)N[C@H]1CNC[C@H]2CCC[C@H]21, C10H18N2O:

31
CC(=O)N[C@H]1CNC[C@H]2CCC[C@H]21
H 0.2707 0.7484 1.7568
C -0.5296 -1.2852 1.7111
H 0.7655 1.6930 -2.3323
H -0.5325 -2.0061 2.5274
N 1.7052 1.5322 -0.4724
H -3.8799 1.7948 -0.9619
C -3.2488 1.3295 -0.2083
H 1.9766 0.3956 -2.2574
C -0.3135 -1.9978 0.3556
C 1.1914 0.9201 -1.6937
H 3.3229 0.1696 -0.3165
H 0.0911 -2.9961 0.5257
C 2.4911 0.5625 0.2871
H -1.2353 -2.1081 -0.2132
C 1.6095 -0.5984 0.7275
H 1.1152 -0.3442 2.8341
H -3.8891 0.7315 0.4366
N -0.9653 0.6617 -0.6650
C 0.1137 -0.0768 -1.2941
H 1.3284 -1.7945 -1.0630
H -2.7623 2.1020 0.3837
H -1.4917 -0.7762 1.7355
H -0.3177 -0.5545 -2.1733
C -2.2742 0.4073 -0.9016
O -2.6572 -0.5075 -1.6150
H 2.2647 -1.4074 1.0639
H -0.6992 1.4500 -0.1004
H 2.9191 1.0606 1.1581
H 2.2747 2.3356 -0.6971
C 0.7283 -1.1658 -0.3993
C 0.6284 -0.2758 1.8614

Harmonic vibrations (cm^-1): 47, 59, 81, 98, 134, 185, 207, 228, 284, 306, 375, 428, 445, 464, 539, 576, 612, 613, 659, 688, 744, 783, 792, 862, 885, 897, 908, 920, 952, 978, 1006, 1013, 1016, 1050, 1059, 1061, 1093, 1097, 1137, 1150, 1171, 1194, 1220, 1244, 1256, 1264, 1272, 1293, 1307, 1318, 1330, 1335, 1351, 1352, 1386, 1387, 1400, 1409, 1424, 1479, 1480, 1493, 1494, 1498, 1504, 1510, 1523, 1544, 1733, 2947, 2959, 3022, 3035, 3052, 3054, 3055, 3066, 3071, 3088, 3088, 3093, 3105, 3118, 3140, 3144, 3546, 3629
Zero-point energy: 735 kJ/mol
Entropy at 298.15 K (vibrations below 60 cm^-1 counted as 60): 459.4 J/(mol K)
Rotational constants (GHz): 1.173, 0.692, 0.571

CC(=O)N[C@H]1CNC[C@H]2CCC[C@@H]21, C10H18N2O:

31
CC(=O)N[C@H]1CNC[C@H]2CCC[C@@H]21
H 2.4316 -2.5817 0.6170
C 0.6616 -1.7551 -0.3129
H 2.0663 1.5302 1.1045
C -1.2419 4.1161 0.3254
C 1.4913 0.6067 1.0741
H -0.9158 -0.4494 -2.1531
C -0.1673 3.1020 0.0166
C 0.4257 0.7164 -0.0196
H -2.2795 -0.3167 -1.0524
O 0.9167 3.4275 -0.4363
C -1.4843 -2.3658 -1.2656
N -0.4926 1.8052 0.2552
H -2.1002 3.6893 0.8404
H -0.8079 -0.7713 0.8688
C -0.2754 -2.9444 -0.4851
H 0.9248 0.9286 -0.9670
H 0.9665 0.4905 2.0370
H -1.4983 -2.7217 -2.2941
C -0.3140 -0.6016 -0.1006
H -1.5735 4.5600 -0.6112
H 1.1938 -2.0020 1.7472
H -0.8091 4.9060 0.9335
H -1.3921 1.5940 0.6470
H 1.1878 -1.5699 -1.2555
H -2.4226 -2.6777 -0.8098
H 0.1935 -3.7810 -1.0005
N 2.3855 -0.5057 0.7862
H 3.1546 -0.5086 1.4402
C -1.3299 -0.8251 -1.2154
H -0.5936 -3.3017 0.4969
C 1.6983 -1.7932 0.7891

Harmonic vibrations (cm^-1): 44, 52, 72, 79, 88, 165, 191, 226, 279, 315, 357, 377, 399, 442, 453, 499, 534, 571, 628, 638, 675, 766, 801, 844, 908, 922, 928, 958, 966, 985, 1005, 1017, 1026, 1059, 1071, 1099, 1113, 1142, 1158, 1168, 1178, 1196, 1217, 1224, 1264, 1269, 1277, 1290, 1302, 1317, 1327, 1329, 1349, 1357, 1370, 1388, 1404, 1421, 1431, 1480, 1483, 1494, 1495, 1501, 1502, 1510, 1522, 1545, 1744, 2923, 2924, 2956, 3019, 3039, 3044, 3055, 3066, 3068, 3077, 3090, 3099, 3109, 3117, 3138, 3149, 3554, 3651
Zero-point energy: 731 kJ/mol
Entropy at 298.15 K (vibrations below 60 cm^-1 counted as 60): 474.2 J/(mol K)
Rotational constants (GHz): 1.345, 0.512, 0.398

CC(=O)N[C@H]1CNC[C@@H]2CCC[C@H]21, C10H18N2O:

31
CC(=O)N[C@H]1CNC[C@@H]2CCC[C@H]21
H -1.8957 0.6948 0.5493
C -2.3508 -1.7997 -0.5556
H 3.7910 -1.5119 2.2418
H -0.4973 2.7032 0.6936
C 0.3510 2.0874 0.3819
H -1.6020 2.0539 -1.5217
H 0.0112 0.7818 2.0571
C -1.4369 -1.3910 0.6285
C -1.0425 0.0478 0.3088
C -2.1834 -0.6968 -1.6309
H 1.2533 2.5348 0.7941
C -0.7027 1.4628 -1.7244
H -0.0500 -0.5591 -1.5004
N 0.4252 2.1258 -1.0727
O 2.4814 0.8127 2.5054
H -3.0283 -0.0049 -1.5987
C -0.9203 0.0480 -1.2135
N 1.3543 -0.1294 0.7910
H -2.0614 -2.7730 -0.9484
C 0.1636 0.6825 0.9809
H -0.5397 1.4823 -2.8024
H -0.5496 -2.0261 0.6604
H -2.1312 -1.1007 -2.6408
C 3.5751 -0.9590 1.3308
H -1.9310 -1.4854 1.5941
C 2.4332 -0.0107 1.6075
H 1.3552 -0.8537 0.0973
H 1.2924 1.7003 -1.3757
H 3.3674 -1.6592 0.5241
H -3.3896 -1.8826 -0.2415
H 4.4577 -0.3749 1.0801

Harmonic vibrations (cm^-1): 43, 51, 60, 77, 99, 173, 183, 212, 277, 332, 338, 382, 391, 442, 455, 544, 578, 615, 633, 659, 716, 761, 794, 812, 880, 912, 918, 931, 956, 975, 989, 1007, 1024, 1056, 1059, 1070, 1083, 1126, 1140, 1148, 1177, 1197, 1217, 1247, 1264, 1268, 1283, 1300, 1315, 1323, 1328, 1341, 1351, 1363, 1382, 1393, 1399, 1408, 1412, 1480, 1482, 1492, 1494, 1495, 1499, 1504, 1522, 1541, 1744, 2968, 2997, 3014, 3031, 3038, 3045, 3056, 3063, 3067, 3082, 3092, 3100, 3116, 3118, 3141, 3146, 3518, 3660
Zero-point energy: 732 kJ/mol
Entropy at 298.15 K (vibrations below 60 cm^-1 counted as 60): 473.9 J/(mol K)
Rotational constants (GHz): 1.265, 0.553, 0.453

CC(=O)N[C@H]1CNCC[C@H](CO)[C@]1(C)OC(=O)c1ccsn1, C14H21N3O4S:

43
CC(=O)N[C@H]1CNCC[C@H](CO)[C@]1(C)OC(=O)c1ccsn1
H -0.7113 1.5040 -0.1947
N 0.5110 1.3112 -1.8447
C 1.4363 2.2721 -1.5317
C -0.5619 0.8109 -1.0173
C 4.7569 -0.3831 3.0265
H -4.2029 -1.3801 -1.2111
C -1.2451 -1.0808 0.6224
H -2.1665 -0.6817 2.4909
H -1.9824 1.8607 -2.1665
C -2.4725 -1.7701 -0.0079
C -0.1965 -0.5503 -0.3742
H 0.3360 -2.5633 -0.9663
O 2.3857 2.4652 -2.2708
H -3.8345 0.7348 -1.6919
H -2.7289 -1.5269 -2.1477
H 1.3878 2.4504 0.5952
O 0.9858 -0.1633 0.3986
H -2.2003 -2.7879 -0.2915
O -2.3691 1.0373 1.3753
H -3.2081 -1.8636 0.7931
O 1.5392 -2.2605 1.0651
C 2.8676 -0.4381 1.7561
H 1.9176 3.8963 -0.2838
H 5.6154 -0.6463 3.6215
H -0.5808 -1.6656 -2.1820
C -3.1455 -1.1190 -1.2195
H -0.7254 -1.8833 1.1500
H 0.7486 0.8005 -2.6805
H -0.7029 0.2571 2.2190
C 0.1922 -1.5881 -1.4195
N 3.0360 0.8736 1.7691
H 0.1939 3.4660 -0.2285
C 1.2093 3.0750 -0.2789
S 4.3726 1.2266 2.6401
N -3.0345 0.3385 -1.2202
C 1.7245 -1.0666 1.0352
H 1.1235 -1.2976 -1.9038
C -1.8260 0.8212 -1.8824
C -1.6170 -0.1007 1.7414
C 3.8239 -1.2088 2.4625
H -1.6334 0.2601 -2.8077
H 3.8024 -2.2835 2.5287
H -2.8205 0.8477 0.5323

Harmonic vibrations (cm^-1): 21, 31, 45, 63, 64, 94, 101, 114, 132, 156, 166, 172, 189, 205, 222, 247, 259, 286, 290, 306, 334, 338, 379, 400, 434, 462, 464, 489, 492, 502, 536, 556, 600, 614, 621, 635, 667, 700, 727, 736, 753, 797, 811, 829, 832, 853, 860, 870, 880, 896, 918, 920, 960, 963, 972, 1008, 1031, 1050, 1065, 1078, 1079, 1101, 1119, 1137, 1164, 1171, 1178, 1196, 1207, 1248, 1260, 1270, 1304, 1308, 1324, 1339, 1350, 1355, 1367, 1382, 1386, 1390, 1401, 1413, 1418, 1418, 1438, 1454, 1482, 1484, 1490, 1492, 1496, 1504, 1507, 1510, 1516, 1524, 1526, 1529, 1749, 1761, 2966, 2990, 2993, 3039, 3053, 3058, 3062, 3063, 3080, 3093, 3097, 3131, 3132, 3141, 3163, 3169, 3242, 3259, 3496, 3552, 3596
Zero-point energy: 935 kJ/mol
Entropy at 298.15 K (vibrations below 60 cm^-1 counted as 60): 632.5 J/(mol K)
Rotational constants (GHz): 0.420, 0.187, 0.157